**Reaction enthalpies from bond strengths (calculated, gas phase, 298.15 K, bond dissociation enthalpies in kcal/mol, ±0.5 kcal/mol)**

C#CCC=CC[SiH3] + ClCl -> C#CCC=C(Cl)C[SiH3] + Cl
Broken: C-H in C#CCC=CC[SiH3] 107.9, Cl-Cl in ClCl 57.8
Formed: C-Cl in C#CCC=C(Cl)C[SiH3] 93.0, H-Cl in Cl 103.0
ΔH = 165.7 - 196.0 = -30.3 kcal/mol

C=CCC=CC[SiH3] + OO -> C=CO + OCC=CC[SiH3]
Broken: C-C in C=CCC=CC[SiH3] 84.9, O-O in OO 50.1
Formed: C-O in C=CO 109.7, C-O in OCC=CC[SiH3] 78.7
ΔH = 135.0 - 188.4 = -53.4 kcal/mol